Calculated conformers of C/C=C\C=C\C1CC1 (isolated molecules, atoms numbered as in the SMILES, hydrogens last, ±0.4 kJ/mol):

conformer	shape	relative energy (kJ/mol)
1	C2-C3-C4-C5 180°; C4-C5-C6-C7 -20°	0.0
2	C2-C3-C4-C5 -39°; C4-C5-C6-C7 -21°	12.4
3	C2-C3-C4-C5 -40°; C4-C5-C6-C7 21°	13.3
4	C2-C3-C4-C5 -39°; C4-C5-C6-C7 22°	15.2